## Computed tautomeric equilibria (gas phase, 298.15 K, ±0.03 eV)

tautomer A: tautomer B, ΔH (A to B) (eV), ΔG (A to B) (eV), B at equilibrium (%)
- COc1ccc(N=C(S)NS(C)=O)cc1: COc1ccc(NC(=S)NS(C)=O)cc1, -0.378, -0.355, >99
- COc1ccc(NC(S)=NS(C)=O)cc1: COc1ccc(NC(=S)NS(C)=O)cc1, -0.180, -0.190, >99
- COc1ccc(N=C(N)S)cc1: COc1ccc(NC(N)=S)cc1, -0.380, -0.371, >99
- COc1ccc(NC(=N)S)cc1: COc1ccc(NC(N)=S)cc1, -0.539, -0.526, >99